Bond strengths (computed, isolated molecules, 298.15 K, ±2 kJ/mol)

CC(=O)Oc1cncc(Cl)c1:

bond: radicals formed, bond dissociation enthalpy (kJ/mol)
- C-C: [CH3] + O=[C]Oc1cncc(Cl)c1, 395
- C-O: C[C]=O + [O]c1cncc(Cl)c1, 322
- C-O: CC([O])=O + Clc1c[c]cnc1, 415
- C-Cl: CC(=O)Oc1c[c]cnc1 + [Cl], 403
- C-H: [CH2]C(=O)Oc1cncc(Cl)c1 + [H], 414
- C-H: CC(=O)Oc1[c]ncc(Cl)c1 + [H], 456
- C-H: CC(=O)Oc1cn[c]c(Cl)c1 + [H], 457
- C-H: CC(=O)Oc1[c]c(Cl)cnc1 + [H], 479

CC(=O)Oc1cncc(F)c1:

- C-C: [CH3] + O=[C]Oc1cncc(F)c1, 394
- C-O: C[C]=O + [O]c1cncc(F)c1, 319
- C-O: CC([O])=O + Fc1c[c]cnc1, 413
- C-F: CC(=O)Oc1c[c]cnc1 + [F], 523
- C-H: [CH2]C(=O)Oc1cncc(F)c1 + [H], 412
- C-H: CC(=O)Oc1[c]ncc(F)c1 + [H], 455
- C-H: CC(=O)Oc1cn[c]c(F)c1 + [H], 456
- C-H: CC(=O)Oc1[c]c(F)cnc1 + [H], 490

CC(=O)Oc1cncc(N)c1:

- C-C: [CH3] + Nc1cncc(O[C]=O)c1, 395
- C-O: C[C]=O + Nc1cncc([O])c1, 316
- C-O: CC([O])=O + Nc1c[c]cnc1, 416
- C-N: CC(=O)Oc1c[c]cnc1 + [NH2], 438
- C-H: [CH2]C(=O)Oc1cncc(N)c1 + [H], 412
- C-H: CC(=O)Oc1[c]ncc(N)c1 + [H], 456
- C-H: CC(=O)Oc1cn[c]c(N)c1 + [H], 448
- N-H: CC(=O)Oc1cncc([NH])c1 + [H], 384
- C-H: CC(=O)Oc1[c]c(N)cnc1 + [H], 474

CC(=O)Oc1cncc(O)c1:

- C-C: [CH3] + O=[C]Oc1cncc(O)c1, 391
- C-O: C[C]=O + [O]c1cncc(O)c1, 316
- C-O: CC([O])=O + Oc1c[c]cnc1, 414
- C-O: CC(=O)Oc1c[c]cnc1 + [OH], 465
- C-H: [CH2]C(=O)Oc1cncc(O)c1 + [H], 412
- C-H: CC(=O)Oc1[c]ncc(O)c1 + [H], 455
- C-H: CC(=O)Oc1cn[c]c(O)c1 + [H], 447
- O-H: CC(=O)Oc1cncc([O])c1 + [H], 368
- C-H: CC(=O)Oc1[c]c(O)cnc1 + [H], 473

CC(=O)Oc1cncc(OC(C)=O)c1:

- C-C: [CH3] + CC(=O)Oc1cncc(O[C]=O)c1, 395
- C-O: C[C]=O + CC(=O)Oc1cncc([O])c1, 321
- C-O: CC([O])=O + CC(=O)Oc1c[c]cnc1, 417
- C-H: [CH2]C(=O)Oc1cncc(OC(C)=O)c1 + [H], 412
- C-H: CC(=O)Oc1[c]ncc(OC(C)=O)c1 + [H], 455
- C-H: CC(=O)Oc1[c]c(OC(C)=O)cnc1 + [H], 479

CC(=O)Oc1cncc(S(C)(=O)=O)c1:

- C-C: [CH3] + CS(=O)(=O)c1cncc(O[C]=O)c1, 400
- C-O: C[C]=O + CS(=O)(=O)c1cncc([O])c1, 331
- C-O: CC([O])=O + CS(=O)(=O)c1c[c]cnc1, 420
- C-S: CC(=O)Oc1c[c]cnc1 + C[S](=O)=O, 344
- C-S: CC(=O)Oc1cncc([S](=O)=O)c1 + [CH3], 304
- C-H: [CH2]C(=O)Oc1cncc(S(C)(=O)=O)c1 + [H], 412
- C-H: CC(=O)Oc1[c]ncc(S(C)(=O)=O)c1 + [H], 454
- C-H: CC(=O)Oc1cn[c]c(S(C)(=O)=O)c1 + [H], 458
- C-H: [CH2]S(=O)(=O)c1cncc(OC(C)=O)c1 + [H], 437
- C-H: CC(=O)Oc1[c]c(S(C)(=O)=O)cnc1 + [H], 479

CC(=O)Oc1cncc(S)c1:

- C-C: [CH3] + O=[C]Oc1cncc(S)c1, 394
- C-O: C[C]=O + [O]c1cncc(S)c1, 320
- C-O: CC([O])=O + Sc1c[c]cnc1, 415
- C-S: CC(=O)Oc1c[c]cnc1 + [SH], 367
- C-H: [CH2]C(=O)Oc1cncc(S)c1 + [H], 412
- C-H: CC(=O)Oc1[c]ncc(S)c1 + [H], 454
- C-H: CC(=O)Oc1cn[c]c(S)c1 + [H], 452
- S-H: CC(=O)Oc1cncc([S])c1 + [H], 338
- C-H: CC(=O)Oc1[c]c(S)cnc1 + [H], 471

CC(=O)Oc1cncc([N+](=O)[O-])c1:

- C-C: [CH3] + O=[C]Oc1cncc([N+](=O)[O-])c1, 399
- C-O: C[C]=O + [O]c1cncc([N+](=O)[O-])c1, 330
- C-O: CC([O])=O + O=[N+]([O-])c1c[c]cnc1, 417
- C-H: [CH2]C(=O)Oc1cncc([N+](=O)[O-])c1 + [H], 412
- C-H: CC(=O)Oc1[c]ncc([N+](=O)[O-])c1 + [H], 455
- C-H: CC(=O)Oc1cn[c]c([N+](=O)[O-])c1 + [H], 461
- C-H: CC(=O)Oc1[c]c([N+](=O)[O-])cnc1 + [H], 485
- C-N: CC(=O)Oc1c[c]cnc1 + O=[N+][O-], 298